## Bonds broken and formed, calculated (isolated molecules, 298.15 K, bond dissociation enthalpies in kJ/mol, ±2 kJ/mol)

CCC(CSC)S(C)(=O)=O + hydrogen bromide (Br) → CSCBr + CCCS(C)(=O)=O: ΔH 22 kJ/mol
  broken: C-C in CCC(CSC)S(C)(=O)=O 340, Br-H in hydrogen bromide (Br) 365
  formed: C-Br in CSCBr 262, C-H in CCCS(C)(=O)=O 421

CCC(O)CCF + hydrogen bromide (Br) → CCC(O)CBr + fluoromethane (CF): ΔH 26 kJ/mol
  broken: C-C in CCC(O)CCF 389, Br-H in hydrogen bromide (Br) 365
  formed: C-Br in CCC(O)CBr 305, C-H in fluoromethane (CF) 423